## Calculated enthalpies of isomers of C21H37N (gas phase, 298.15 K, from a machine-learned potential, ±1.3 kJ/mol)

isomer: relative enthalpy (kJ/mol)
- C=C[C@@H]1CCCC[C@@]1(C)CCC[C@]12CCCC[C@H]1CCNC2: 43.4
- C=C[C@@H]1CCCC[C@@]1(C)CCC[C@]12CCCC[C@@H]1CCNC2: 11.6
- C=C[C@@H]1CCCC[C@]1(C)CCC[C@@]12CCCC[C@@H]1CCNC2: 7.4
- C=C[C@@H]1CCCC[C@@]1(C)CCC[C@@]12CCCC[C@H]1CCNC2: 0.0